Computed reaction thermochemistry (gas phase, 298.15 K, ±3 kJ/mol)

reaction: ΔH (kJ/mol) | ΔG (kJ/mol)
C1CC2CSCSC2C1 + OO ⇌ O=S1CSC2CCCC2C1 + O: -217 | -211
C1CC2CSCSC2C1 + OO ⇌ O=S1CSCC2CCCC21 + O: -220 | -214
C1CC2CSCSC2C1 + ClCl ⇌ ClC12CCCC1SCSC2 + Cl: -136 | -131
C1CC2CSCSC2C1 + ClCl ⇌ ClC1CCC2SCSCC12 + Cl: -130 | -127
O=C(NC1CCCNC1)c1ccc(S)c(C#CCO)c1 + ClCl ⇌ O=C(NC1CNCC(Cl)C1)c1ccc(S)c(C#CCO)c1 + Cl: -135 | -130
O=C(NC1CCCNC1)c1ccc(S)c(C#CCO)c1 + O[N+](=O)[O-] ⇌ O=C(NC1CCCNC1)c1cc(C#CCO)c(S)cc1[N+](=O)[O-] + O: -103 | -95
O=C(NC1CCCNC1)c1ccc(S)c(C#CCO)c1 + C ⇌ Cc1ccc(S)c(C#CCO)c1 + O=CNC1CCCNC1: 29 | 14
O=C(NC1CCCNC1)c1ccc(S)c(C#CCO)c1 + ClCl ⇌ O=C(NC1CNCCC1Cl)c1ccc(S)c(C#CCO)c1 + Cl: -134 | -130
N#Cc1cccc(CN)c1O + ClCl ⇌ N#Cc1cc(Cl)cc(CN)c1O + Cl: -117 | -115
N#Cc1cccc(CN)c1O + O[N+](=O)[O-] ⇌ N#Cc1cc([N+](=O)[O-])cc(CN)c1O + O: -125 | -119
N#Cc1cccc(CN)c1O + C ⇌ C#N + Cc1cccc(CN)c1O: 36 | 33
N#Cc1cccc(CN)c1O + C ⇌ CN + Cc1cccc(C#N)c1O: 29 | 17